# Calculated bond dissociation enthalpies (gas phase, 298.15 K, from a machine-learned potential, ±1.9 kJ/mol)

## CP(C)C(=O)C1CO1

bond: radicals formed, bond dissociation enthalpy (kJ/mol)
- C-P: C[P]C + O=[C]C1CO1, 280.3
- C-P: [CH3] + C[P]C(=O)C1CO1, 315.6
- C-C: CP(C)[C]=O + [CH]1CO1, 346.0
- C-H: [CH2]P(C)C(=O)C1CO1 + [H], 406.7
- C-H: CP(C)C(=O)[C]1CO1 + [H], 411.2
- C-H: CP(C)C(=O)C1[CH]O1 + [H], 440.6

## CCC(CN(C)C)C(=O)OC

- C-C: CC[CH]C(=O)OC + [CH2]N(C)C, 314.1
- C-N: CCC(C[N]C)C(=O)OC + [CH3], 328.3
- C-N: [CH2]C(CC)C(=O)OC + C[N]C, 336.0
- C-O: CCC(CN(C)C)C([O])=O + [CH3], 345.5
- C-C: [CH2]C + COC(=O)[CH]CN(C)C, 347.5
- C-C: [CH3] + [CH2]C(CN(C)C)C(=O)OC, 378.6
- C-H: CC[C](CN(C)C)C(=O)OC + [H], 383.7
- C-H: CCC([CH]N(C)C)C(=O)OC + [H], 384.5
- C-C: CC[CH]CN(C)C + CO[C]=O, 387.7
- C-H: [CH2]N(C)CC(CC)C(=O)OC + [H], 390.9
- C-H: C[CH]C(CN(C)C)C(=O)OC + [H], 415.5
- C-H: [CH2]OC(=O)C(CC)CN(C)C + [H], 415.9
- C-O: CCC([C]=O)CN(C)C + C[O], 420.6
- C-H: [CH2]CC(CN(C)C)C(=O)OC + [H], 424.7

## O=S(=O)(CBr)NCBr

- C-Br: [CH2]NS(=O)(=O)CBr + [Br], 279.8
- C-Br: [CH2]S(=O)(=O)NCBr + [Br], 286.7
- C-S: O=[S](=O)NCBr + [CH2]Br, 297.0
- N-S: O=[S](=O)CBr + [NH]CBr, 323.7
- C-N: [NH]S(=O)(=O)CBr + [CH2]Br, 381.8
- C-H: O=S(=O)(CBr)N[CH]Br + [H], 408.0
- C-H: O=S(=O)([CH]Br)NCBr + [H], 413.9
- N-H: O=S(=O)(CBr)[N]CBr + [H], 449.0